Computed proton affinities (isolated molecules, 298.15 K, from a machine-learned potential, ±0.02 eV)

**CC(=O)c1ncc(S(C)(=O)=O)cn1**

ion formed: atom | proton affinity (eV)
CC(=O)c1ncc(S(C)(=O)=O)c[nH+]1: N | 9.185
CC(=[OH+])c1ncc(S(C)(=O)=O)cn1: O | 8.757
CC(=O)c1ncc(S(C)(=O)=[OH+])cn1: O | 8.030

**CC(=O)c1ncc(S)cn1**

CC(=O)c1ncc(S)c[nH+]1: N | 9.464
CC(=[OH+])c1ncc(S)cn1: O | 9.135
CC(=O)c1ncc([SH2+])cn1: S | 7.498

**CC(C)(C)c1cnc(-c2ccccc2)nc1**

CC(C)(C)c1cnc(-c2ccccc2)[nH+]c1: N | 9.790

**CC(C)(C)c1cnc(Br)nc1**

CC(C)(C)c1cnc(Br)[nH+]c1: N | 9.345

**CC(C)(C)c1cnc(C#N)nc1**

CC(C)(C)c1cnc(C#N)[nH+]c1: N | 8.948
CC(C)(C)c1cnc(C#[NH+])nc1: N | 8.365

**CC(C)(C)c1cnc(C(N)=O)nc1**

CC(C)(C)c1cnc(C(N)=O)[nH+]c1: N | 9.814
CC(C)(C)c1cnc(C(N)=[OH+])nc1: O | 9.711

**CC(C)(C)c1cnc(CO)nc1**

CC(C)(C)c1cnc(CO)[nH+]c1: N | 9.798

**CC(C)(C)c1cnc(N)nc1**

CC(C)(C)c1cnc(N)[nH+]c1: N | 9.754
CC(C)(C)c1cnc([NH3+])nc1: N | 9.056